Calculated geometry (gas phase, Å, at the energy minimum)

C[C@H]1CSC[C@H]2C[C@@](C)(F)CC[C@@H]21, C11H19FS

Rotational constants (GHz): 1.200, 0.479, 0.383

32
C[C@H]1CSC[C@H]2C[C@@](C)(F)CC[C@@H]21 C11H19FS
F 2.0891 1.5427 0.0191
C -2.0444 0.8655 0.9430
C -1.7261 -1.5835 1.9613
H 0.4467 0.2396 -2.5039
H 0.9704 2.7683 -2.8288
C 0.3390 -2.8454 1.4094
H 1.0472 -3.1475 0.6405
H -2.7124 1.6352 0.5544
C -0.6860 -1.8457 0.8791
S -3.0788 -0.5335 1.4021
H -1.5720 1.2625 1.8456
C 0.9966 -0.8982 -0.7393
H -0.0798 2.4181 0.4581
H 0.6304 -1.7687 -1.2891
H -0.8221 2.4023 -1.1321
H 1.9515 -1.1822 -0.3013
C -0.2194 1.8111 -0.4394
H -1.2589 -1.1248 2.8372
C 1.5907 2.7349 -1.9342
H -1.2093 -2.2910 0.0260
H -2.1803 -2.5213 2.2818
C 1.1616 1.5906 -1.0466
H 2.1793 0.1281 -2.2403
H 1.4925 3.6822 -1.4061
H -0.1560 -3.7438 1.7787
H 2.6297 2.6050 -2.2316
C 1.2209 0.2449 -1.7331
C -0.9761 0.5214 -0.0864
C -0.0016 -0.5623 0.3886
H 0.9049 -2.4094 2.2350
H 0.5587 -0.1414 1.2329
H -1.4860 0.1463 -0.9805

C[C@H](CC(N)=O)CC1CC1, C8H15NO

Rotational constants (GHz): 1.882, 0.786, 0.642

25
C[C@H](CC(N)=O)CC1CC1 C8H15NO
H 2.6786 -0.7532 0.2449
H 1.6290 -1.9022 1.0731
C -1.7672 -0.6528 1.9336
C 0.1854 0.4344 0.6525
O -1.4785 0.0866 -2.1881
H 0.3473 -0.6693 2.5575
H -2.3138 -0.5618 1.0055
C 1.8197 -1.4160 0.1177
H 1.6484 0.7663 -1.6308
H -1.9948 -1.5322 2.5160
H 1.2543 -0.7592 -2.4108
N -0.1866 1.6894 -3.1041
H 2.0952 -2.1893 -0.5996
C 0.6020 -0.6349 -0.3575
H -0.9665 2.0398 -3.6296
C -0.3764 0.5765 -2.3440
H -1.7688 1.5473 2.2409
C 0.8763 -0.0032 -1.7172
H 0.7314 2.0355 -3.3020
H -1.4324 0.5874 3.7509
H 1.0408 1.0874 0.8585
H -0.2394 -1.3189 -0.4834
C -1.4326 0.6157 2.6720
H -0.5933 1.0591 0.2067
C -0.3579 -0.1324 1.9373

N#Cc1ccc(/C=C/C=C\N)cc1, C11H10N2

Rotational constants (GHz): 3.040, 0.276, 0.253

23
N#Cc1ccc(/C=C/C=C\N)cc1 C11H10N2
C 0.7050 -0.1797 -1.2482
C 1.1476 -2.0467 0.1982
H -2.0130 0.6656 2.9289
H 1.6983 -0.2125 -3.1469
C 1.5408 -0.7217 -2.2073
C 1.9876 -2.5999 -0.7549
N -2.6866 3.3891 1.0475
C -2.6148 2.4601 2.0691
C 3.0555 -2.4997 -2.9583
C -1.9167 1.3056 2.0632
N 3.7573 -2.9548 -3.7600
H -3.2407 2.6926 2.9190
C -1.0678 0.8556 0.9897
C -0.3797 -0.3036 1.0228
H -1.9414 3.3830 0.3735
H -0.4688 -0.9229 1.9091
H 0.2126 0.7587 -1.4586
H 0.9941 -2.5628 1.1364
H -0.9917 1.4818 0.1074
H -2.9449 4.3181 1.3270
C 2.1888 -1.9375 -1.9657
H 2.4884 -3.5387 -0.5685
C 0.4901 -0.8299 -0.0236

N#Cc1ccc(/C=C\C=C\N)cc1, C11H10N2

Rotational constants (GHz): 1.831, 0.337, 0.294

23
N#Cc1ccc(/C=C\C=C\N)cc1 C11H10N2
H -2.5669 -0.3033 -1.1427
H -0.2089 -3.3478 4.1161
C -1.6686 -1.3299 0.4325
C 1.7923 0.9555 -1.2718
H 1.0280 -0.9307 -0.6253
C -0.5619 0.4827 -0.9280
H -1.6609 -3.1957 2.3139
C -0.8577 1.7796 -1.3673
N 3.3674 3.8869 -2.3742
H -1.8906 2.0979 -1.4106
C -0.6470 -1.5788 1.4216
H -0.0952 3.6624 -2.0622
C 0.1447 2.6617 -1.7338
C -1.6602 -0.4176 -0.5614
C 0.7802 0.0833 -0.9033
H -2.5704 -1.9240 0.5384
C 1.4789 2.2526 -1.6816
H 2.8240 0.6350 -1.2586
N 0.1502 -2.9061 3.2892
H 0.8537 -2.2152 3.4876
C 2.5232 3.1565 -2.0647
H 0.2305 -0.9451 1.4524
C -0.7843 -2.5599 2.3340